# Enthalpies of homolysis (calculated, isolated molecules, 298.15 K, ±0.5 kcal/mol)

## C=Cc1cccc(C(=O)NCCN)c1

bond  radicals formed                                    enthalpy of homolysis (kcal/mol)
C-C   [CH]=C (vinyl radical) + NCCNC(=O)c1c[c]ccc1       115.9
C-C   C=Cc1c[c]ccc1 + NCCN[C]=O                          101.2
C-N   C=Cc1cccc([C]=O)c1 + [NH]CCN                       97.2
C-N   C=Cc1cccc(C([NH])=O)c1 + [CH2]CN                   96.9
C-C   [CH2]NC(=O)c1cccc(C=C)c1 + [CH2]N                  77.7
C-N   [CH2]CNC(=O)c1cccc(C=C)c1 + [NH2] (amino radical)  88.4
C-H   [CH]=Cc1cccc(C(=O)NCCN)c1 + [H] (hydrogen atom)    110.8
C-H   C=[C]c1cccc(C(=O)NCCN)c1 + [H] (hydrogen atom)     103.6
C-H   C=Cc1[c]ccc(C(=O)NCCN)c1 + [H] (hydrogen atom)     112.3
C-H   C=Cc1c[c]cc(C(=O)NCCN)c1 + [H] (hydrogen atom)     112.6
C-H   C=Cc1cc[c]c(C(=O)NCCN)c1 + [H] (hydrogen atom)     111.5
N-H   C=Cc1cccc(C(=O)[N]CCN)c1 + [H] (hydrogen atom)     106.9
C-H   C=Cc1cccc(C(=O)N[CH]CN)c1 + [H] (hydrogen atom)    91.7
C-H   C=Cc1cccc(C(=O)NC[CH]N)c1 + [H] (hydrogen atom)    91.8
N-H   C=Cc1cccc(C(=O)NCC[NH])c1 + [H] (hydrogen atom)    100.1
C-H   C=Cc1[c]c(C(=O)NCCN)ccc1 + [H] (hydrogen atom)     111.4

## N#CCC=CC(=O)CC(N)=O

bond  radicals formed                               enthalpy of homolysis (kcal/mol)
C-C   [C]#N + [CH2]C=CC(=O)CC(N)=O                  102.2
C-C   [CH2]C#N + [CH]=CC(=O)CC(N)=O                 93.5
C-C   [CH]=CCC#N + NC(=O)C[C]=O                     98.2
C-C   N#CCC=C[C]=O + [CH2]C(N)=O                    81.6
C-C   [CH2]C(=O)C=CCC#N + N[C]=O                    81.3
C-N   N#CCC=CC(=O)C[C]=O + [NH2] (amino radical)    101.3
C-H   N#C[CH]C=CC(=O)CC(N)=O + [H] (hydrogen atom)  80.3
C-H   N#CC[C]=CC(=O)CC(N)=O + [H] (hydrogen atom)   110.4
C-H   N#CCC=[C]C(=O)CC(N)=O + [H] (hydrogen atom)   111.4
C-H   N#CCC=CC(=O)[CH]C(N)=O + [H] (hydrogen atom)  90.6
N-H   N#CCC=CC(=O)CC([NH])=O + [H] (hydrogen atom)  115.3

## O=[N+]([O-])c1ccc(C(O)Cl)cc1

bond  radicals formed                                         enthalpy of homolysis (kcal/mol)
C-C   O=[N+]([O-])c1cc[c]cc1 + O[CH]Cl                        99.2
C-O   O=[N+]([O-])c1ccc([CH]Cl)cc1 + [OH] (hydroxyl radical)  82.9
C-Cl  O=[N+]([O-])c1ccc([CH]O)cc1 + [Cl] (chlorine atom)      68.3
C-H   O=[N+]([O-])c1[c]cc(C(O)Cl)cc1 + [H] (hydrogen atom)    115.7
C-H   O=[N+]([O-])c1c[c]c(C(O)Cl)cc1 + [H] (hydrogen atom)    113.9
C-H   O=[N+]([O-])c1ccc([C](O)Cl)cc1 + [H] (hydrogen atom)    83.3
O-H   [O]C(Cl)c1ccc([N+](=O)[O-])cc1 + [H] (hydrogen atom)    108.0
C-N   O=[N+][O-] + OC(Cl)c1cc[c]cc1                           73.3

## C=COC(C=C)CC#N

bond  radicals formed                          enthalpy of homolysis (kcal/mol)
C-O   [CH]=C (vinyl radical) + C=CC([O])CC#N   101.6
C-O   C=C[O] + C=C[CH]CC#N                     51.7
C-C   C=CO[CH]CC#N + [CH]=C (vinyl radical)    98.2
C-C   C=C[CH]OC=C + [CH2]C#N                   66.1
C-C   [CH2]C(C=C)OC=C + [C]#N                  121.0
C-H   [CH]=COC(C=C)CC#N + [H] (hydrogen atom)  112.4
C-H   C=[C]OC(C=C)CC#N + [H] (hydrogen atom)   109.2
C-H   C=CO[C](C=C)CC#N + [H] (hydrogen atom)   83.8
C-H   C=[C]C(CC#N)OC=C + [H] (hydrogen atom)   109.2
C-H   [CH]=CC(CC#N)OC=C + [H] (hydrogen atom)  111.3
C-H   C=COC([CH]C#N)C=C + [H] (hydrogen atom)  93.8

## CC(C)c1cccc(S(=O)(=O)NCO)c1

bond  radicals formed                                           enthalpy of homolysis (kcal/mol)
C-C   [CH3] (methyl radical) + C[CH]c1cccc(S(=O)(=O)NCO)c1      76.8
C-C   C[CH]C (isopropyl radical) + O=S(=O)(NCO)c1c[c]ccc1       102.0
C-S   CC(C)c1c[c]ccc1 + O=[S](=O)NCO                            87.6
N-S   CC(C)c1cccc([S](=O)=O)c1 + [NH]CO                         75.7
C-N   CC(C)c1cccc(S([NH])(=O)=O)c1 + [CH2]O                     94.4
C-O   [CH2]NS(=O)(=O)c1cccc(C(C)C)c1 + [OH] (hydroxyl radical)  95.2
C-H   [CH2]C(C)c1cccc(S(=O)(=O)NCO)c1 + [H] (hydrogen atom)     101.8
C-H   C[C](C)c1cccc(S(=O)(=O)NCO)c1 + [H] (hydrogen atom)       86.7
C-H   CC(C)c1[c]ccc(S(=O)(=O)NCO)c1 + [H] (hydrogen atom)       112.9
C-H   CC(C)c1c[c]cc(S(=O)(=O)NCO)c1 + [H] (hydrogen atom)       113.1
C-H   CC(C)c1cc[c]c(S(=O)(=O)NCO)c1 + [H] (hydrogen atom)       114.9
N-H   CC(C)c1cccc(S(=O)(=O)[N]CO)c1 + [H] (hydrogen atom)       105.2
C-H   CC(C)c1cccc(S(=O)(=O)N[CH]O)c1 + [H] (hydrogen atom)      95.3
O-H   CC(C)c1cccc(S(=O)(=O)NC[O])c1 + [H] (hydrogen atom)       107.9
C-H   CC(C)c1[c]c(S(=O)(=O)NCO)ccc1 + [H] (hydrogen atom)       113.8

## CC(C)(C)C(N)(O)c1ccsn1

bond  radicals formed                                   enthalpy of homolysis (kcal/mol)
C-C   [CH3] (methyl radical) + C[C](C)C(N)(O)c1ccsn1    86.5
C-C   C[C](C)C (tert-butyl radical) + N[C](O)c1ccsn1    68.5
C-N   CC(C)(C)[C](O)c1ccsn1 + [NH2] (amino radical)     76.3
C-O   CC(C)(C)[C](N)c1ccsn1 + [OH] (hydroxyl radical)   86.4
C-C   CC(C)(C)[C](N)O + [c]1ccsn1                       99.2
C-H   [CH2]C(C)(C)C(N)(O)c1ccsn1 + [H] (hydrogen atom)  101.2
N-H   CC(C)(C)C([NH])(O)c1ccsn1 + [H] (hydrogen atom)   102.1
O-H   CC(C)(C)C(N)([O])c1ccsn1 + [H] (hydrogen atom)    107.7
C-H   CC(C)(C)C(N)(O)c1[c]csn1 + [H] (hydrogen atom)    117.3
C-H   CC(C)(C)C(N)(O)c1c[c]sn1 + [H] (hydrogen atom)    117.1

## CS(=O)(=O)c1ccc(C#N)cn1

bond  radicals formed                                    enthalpy of homolysis (kcal/mol)
C-S   [CH3] (methyl radical) + N#Cc1ccc([S](=O)=O)nc1    73.7
C-S   C[S](=O)=O + N#Cc1cc[c]nc1                         75.4
C-C   CS(=O)(=O)c1cc[c]cn1 + [C]#N                       131.5
C-H   [CH2]S(=O)(=O)c1ccc(C#N)cn1 + [H] (hydrogen atom)  104.8
C-H   CS(=O)(=O)c1[c]cc(C#N)cn1 + [H] (hydrogen atom)    116.5
C-H   CS(=O)(=O)c1c[c]c(C#N)cn1 + [H] (hydrogen atom)    114.4
C-H   CS(=O)(=O)c1ccc(C#N)[c]n1 + [H] (hydrogen atom)    110.0

## COC1CCCC1N=[N+]=[N-]

bond  radicals formed                                 enthalpy of homolysis (kcal/mol)
C-O   [CH3] (methyl radical) + [N-]=[N+]=NC1CCCC1[O]  83.4
C-O   C[O] (methoxy radical) + [N-]=[N+]=NC1[CH]CCC1  83.8
C-N   COC1[CH]CCC1 + [N]=[N+]=[N-]                    71.6
C-H   [CH2]OC1CCCC1N=[N+]=[N-] + [H] (hydrogen atom)  96.3
C-H   CO[C]1CCCC1N=[N+]=[N-] + [H] (hydrogen atom)    93.1
C-H   COC1[CH]CCC1N=[N+]=[N-] + [H] (hydrogen atom)   97.8
C-H   COC1C[CH]CC1N=[N+]=[N-] + [H] (hydrogen atom)   96.4
C-H   COC1CC[CH]C1N=[N+]=[N-] + [H] (hydrogen atom)   97.6
C-H   COC1CCC[C]1N=[N+]=[N-] + [H] (hydrogen atom)    87.9